Proton affinities (computed, isolated molecules, 298.15 K, ±0.02 eV):

**COCCCCCOC(C)=O**

{"ion_formed": "C[OH+]CCCCCOC(C)=O", "atom": "O", "proton_affinity_ev": 9.469}
{"ion_formed": "COCCCCCOC(C)=[OH+]", "atom": "O", "proton_affinity_ev": 9.208}

**CN(C)C(=O)CF**

{"ion_formed": "CN(C)C(=[OH+])CF", "atom": "O", "proton_affinity_ev": 9.310}

**N#CC(N)(Br)CO**

{"ion_formed": "N#CC([NH3+])(Br)CO", "atom": "N", "proton_affinity_ev": 8.564}
{"ion_formed": "[NH+]#CC(N)(Br)CO", "atom": "N", "proton_affinity_ev": 8.069}

**Fc1ccc(C(F)(F)F)nc1**

{"ion_formed": "Fc1ccc(C(F)(F)F)[nH+]c1", "atom": "N", "proton_affinity_ev": 8.915}

**ONc1cn[nH]c1**

{"ion_formed": "ONc1c[nH][nH+]c1", "atom": "N", "proton_affinity_ev": 9.355}
{"ion_formed": "O[NH2+]c1cn[nH]c1", "atom": "N", "proton_affinity_ev": 8.896}

**CC(=O)N[SiH2]Cc1ccc(Cl)cc1**

{"ion_formed": "CC(=[OH+])N[SiH2]Cc1ccc(Cl)cc1", "atom": "O", "proton_affinity_ev": 9.254}

**CCCNC(=O)C(N)C(=O)OC**

{"ion_formed": "CCCNC(=O)C([NH3+])C(=O)OC", "atom": "N", "proton_affinity_ev": 9.832}
{"ion_formed": "CCCNC(=[OH+])C(N)C(=O)OC", "atom": "O", "proton_affinity_ev": 9.772}